Effects of one substituent (computed, isolated molecules, 298.15 K, from a machine-learned potential, ±0.03 eV)

Bond dissociation enthalpy:

substituent: molecule, product, bond dissociation enthalpy (eV)
amino: NCc1cc2cccc(N)c2[nH]1, NCc1[c]c2cccc(N)c2[nH]1 + [H], 5.186
dimethylamino: CN(C)c1cccc2cc(CN)[nH]c12, CN(C)c1cccc2[c]c(CN)[nH]c12 + [H], 5.186
isopropyl: CC(C)c1cccc2cc(CN)[nH]c12, CC(C)c1cccc2[c]c(CN)[nH]c12 + [H], 5.191
hydroxy: NCc1cc2cccc(O)c2[nH]1, NCc1[c]c2cccc(O)c2[nH]1 + [H], 5.197
trifluoromethyl: NCc1cc2cccc(C(F)(F)F)c2[nH]1, NCc1[c]c2cccc(C(F)(F)F)c2[nH]1 + [H], 5.209

carbamoyl: CP(C)c1cccc(CC(N)=O)c1, CP(C)c1c[c]ccc1 + [CH2]C(N)=O, 4.323
methyl: CCc1cccc(P(C)C)c1, [CH2]C + CP(C)c1c[c]ccc1, 4.414
cyclobutyl: CP(C)c1cccc(CC2CCC2)c1, CP(C)c1c[c]ccc1 + [CH2]C1CCC1, 4.431
H: Cc1cccc(P(C)C)c1, [CH3] + CP(C)c1c[c]ccc1, 4.455
2-oxopropyl: CC(=O)CCc1cccc(P(C)C)c1, [CH2]CC(C)=O + CP(C)c1c[c]ccc1, 4.472

Proton affinity:

substituent: molecule, product, proton affinity (eV)
cyanomethyl: N#CCCOC(=O)OCCCO, N#CCCOC(=[OH+])OCCCO, 8.758
trifluoromethoxy: O=C(OCCCO)OCOC(F)(F)F, OCCCOC(=[OH+])OCOC(F)(F)F, 8.902
dihydroxyboryl: O=C(OCCCO)OCB(O)O, OCCCOC(=[OH+])OCB(O)O, 8.979
H: COC(=O)OCCCO, COC(=[OH+])OCCCO, 9.045
4-chlorophenyl: O=C(OCCCO)OCc1ccc(Cl)cc1, OCCCOC(=[OH+])OCc1ccc(Cl)cc1, 9.103